Calculated conformers of CC[C@@](N)(O)Cc1ccc([N+](=O)[O-])cc1 (isolated molecules, atoms numbered as in the SMILES, hydrogens last, from a machine-learned potential, ±0.4 kJ/mol)

conformer: shape | relative energy (kJ/mol)
1: C1-C2-C3-N4 -58°; C2-C3-N4-H21 -178°; C2-C3-O5-H23 -176°; C2-C3-C6-C7 -178°; C3-C6-C7-C8 -93° | 0.0
2: C1-C2-C3-N4 58°; C2-C3-N4-H21 173°; C2-C3-O5-H23 -58°; C2-C3-C6-C7 177°; C3-C6-C7-C8 82° | 2.8
3: C1-C2-C3-N4 -62°; C2-C3-N4-H21 -48°; C2-C3-O5-H23 -81°; C2-C3-C6-C7 173°; C3-C6-C7-C8 77° | 2.9
4: C1-C2-C3-N4 -173°; C2-C3-N4-H21 50°; C2-C3-O5-H23 -164°; C2-C3-C6-C7 65°; C3-C6-C7-C8 89° | 4.0
5: C1-C2-C3-N4 -59°; C2-C3-N4-H21 177°; C2-C3-O5-H23 -53°; C2-C3-C6-C7 -54°; C3-C6-C7-C8 -74° | 5.4